## Proton affinities, computed (gas phase, 298.15 K, from a machine-learned potential, ±0.5 kcal/mol)

### C=CC=C=CCCN

ion formed	atom	proton affinity (kcal/mol)
C=CC=C=CCC[NH3+]	N	225.3

### C=CC=C=CCNC(C)=O

ion formed	atom	proton affinity (kcal/mol)
C=CC=C=CCNC(C)=[OH+]	O	216.6

### C=CCC=C=CCCOC

ion formed	atom	proton affinity (kcal/mol)
C=CCC=C=CCC[OH+]C	O	208.9

### C=CCC=C=CCc1ccncc1

ion formed	atom	proton affinity (kcal/mol)
C=CCC=C=CCc1cc[nH+]cc1	N	230.3

### CC#CC=C=CCN(C)C

ion formed	atom	proton affinity (kcal/mol)
CC#CC=C=CC[NH+](C)C	N	230.6

### CC#CC=C=CCS(C)=O

ion formed	atom	proton affinity (kcal/mol)
CC#CC=C=CCS(C)=[OH+]	O	219.4

### CC(=O)CC=C=CCC(C)(C)C

ion formed	atom	proton affinity (kcal/mol)
CC(=[OH+])CC=C=CCC(C)(C)C	O	207.1

### CC(=O)CC=C=CCOc1ccccc1

ion formed	atom	proton affinity (kcal/mol)
CC(=O)CC=C=CC[OH+]c1ccccc1	O	215.2
CC(=[OH+])CC=C=CCOc1ccccc1	O	214.9